Reaction energies, computed (isolated molecules, 298.15 K, machine-learned potential, ±0.8 kcal/mol)

reaction: type; reaction enthalpy (kcal/mol)
- CN(C)c1c[nH]c2cc(CN)ccc12 + ClCl → CN(CCl)c1c[nH]c2cc(CN)ccc12 + Cl: chlorination of a saturated carbon; -34.0
- CN(C)c1c[nH]c2cc(CO)ccc12 → CN(C)c1c[nH]c2cc(C=O)ccc12 + [H][H]: loss of hydrogen from the alcohol; 12.1